A relaxed molecule: computed positions (Å); atoms in the order of the SMILES, hydrogens last

# CSCOC(=N)C[C@@H]1CO1

Angles: C1–S2–C3 99°, S2–C3–O4 110°, C3–O4–C5 115°, O4–C5–N6 121°, O4–C5–C7 110°, N6–C5–C7 129°, C5–C7–C8 113°, C7–C8–C9 122°, C7–C8–O10 116°, C9–C8–O10 59°, C8–C9–O10 59°, C8–O10–C9 61°

{"atoms": ["C", "S", "C", "O", "C", "N", "C", "C", "C", "O", "H", "H", "H", "H", "H", "H", "H", "H", "H", "H", "H"],
 "positions": [[3.51, -0.545, 1.674], [2.222, -0.586, 2.933], [0.991, 0.391, 2.099], [0.472, -0.343, 0.985], [-0.471, 0.305, 0.267], [-0.884, 1.454, 0.607], [-0.881, -0.529, -0.919], [-2.226, -0.147, -1.456], [-2.51, -0.159, -2.888], [-2.28, 1.076, -2.202], [3.159, -1.009, 0.757], [3.824, 0.479, 1.483], [4.354, -1.11, 2.063], [0.194, 0.606, 2.808], [1.407, 1.334, 1.746], [-1.567, 1.795, -0.06], [-0.127, -0.413, -1.699], [-0.882, -1.578, -0.619], [-3.06, -0.27, -0.774], [-3.525, -0.306, -3.231], [-1.725, -0.447, -3.576]]}